**Heats of reaction (computed, isolated molecules, 298.15 K, ±3 kJ/mol)**

{"reaction": "CC(C)c1cccc(C=CCBr)c1 + ClCl -> CC(C)c1cc(Cl)cc(C=CCBr)c1 + Cl", "type": "chlorination of the aromatic ring", "reaction_enthalpy_kj_per_mol": -124.0, "delta_g_kj_per_mol": -121.1, "log10_k": 21.2}
{"reaction": "C=Cc1cnccc1C(C)=O + O -> C=Cc1cnccc1C(C)(O)O", "type": "hydration of the carbonyl group", "reaction_enthalpy_kj_per_mol": -21.7, "delta_g_kj_per_mol": 28.6, "log10_k": -5.0}
{"reaction": "CC(C)(C)CNS(=O)(=O)CC1CC1 + [H][H] -> CC(C)CS(=O)(=O)NCC(C)(C)C", "type": "opening of the three-membered ring with hydrogen", "reaction_enthalpy_kj_per_mol": -154.1, "delta_g_kj_per_mol": -119.9, "log10_k": 21.0}
{"reaction": "CC(=O)NN1CCOC(C=O)C1 + C -> CC + O=CNN1CCOC(C=O)C1", "type": "exchange of groups with methane", "reaction_enthalpy_kj_per_mol": 36.0, "delta_g_kj_per_mol": 33.7, "log10_k": -5.9}
{"reaction": "CC(=O)CC1COC1=O + CN -> CN=C(C)CC1COC1=O + O", "type": "imine formation with methylamine", "reaction_enthalpy_kj_per_mol": -5.3, "delta_g_kj_per_mol": -0.4, "log10_k": 0.1}
{"reaction": "CC#CC1CCC(c2ccc(C(F)(F)F)cc2)C1 + [H][H] -> CC=CC1CCC(c2ccc(C(F)(F)F)cc2)C1", "type": "hydrogenation of the C#C bond to C=C", "reaction_enthalpy_kj_per_mol": -160.1, "delta_g_kj_per_mol": -122.4, "log10_k": 21.4}